Calculated enthalpies of isomers (isolated molecules, 298.15 K)

C8H10FN5O5S (±0.3 kcal/mol)

isomer	ΔH relative to the lowest isomer listed (kcal/mol)
CC(C)(/C=N\O)OC(=O)n1nnc([N+](=O)[O-])c1SCF	1.5
CC(C)(/C=N/O)OC(=O)n1nnc([N+](=O)[O-])c1SCF	0.0

C10H20N4O (±0.7 kcal/mol)

isomer	ΔH relative to the lowest isomer listed (kcal/mol)
CC(C)(C)CC(C)(C)c1nnnn1CO	30.3
CC[C@@H]1CN[C@H]2[C@@H](NC)N[C@@H](C(N)=O)[C@@H]12	0.0

C7H14BrNO2 (±0.2 kcal/mol)

isomer	ΔH relative to the lowest isomer listed (kcal/mol)
C[C@@]1(OCN)CC[C@H](Br)OC1	3.8
C[C@@]1(OCN)CC[C@@H](Br)OC1	0.0